# Enthalpies of isomers of C3H11NOSi, computed (isolated molecules, 298.15 K, ±0.3 kcal/mol)

| isomer | enthalpy above the lowest of these (kcal/mol) |
| --- | --- |
| CN(C)[SiH2]CO | 0.0 |
| N[C@@H](CO)C[SiH3] | 4.1 |
| NCCOC[SiH3] | 18.9 |